**Isomers, calculated (gas phase, 298.15 K)**

**C14H14FN (±0.03 eV)**

| isomer | enthalpy above the lowest of these (eV) |
| --- | --- |
| NCCc1cccc(-c2ccc(F)cc2)c1 | 0.000 |
| Nc1ccc([C@H](CF)c2ccccc2)cc1 | 0.007 |

**C5H7NO3S (±0.009 eV)**

| isomer | enthalpy above the lowest of these (eV) |
| --- | --- |
| COC(=O)[C@H]1C(=O)N[C@@H]1S | 0.000 |
| COC(=O)[C@H]1C(=O)N[C@H]1S | 0.034 |

**C15H15N5O2S2 (±0.04 eV)**

| isomer | enthalpy above the lowest of these (eV) |
| --- | --- |
| O=C(N[C@H]1CCC[C@@H]1[C@@H](O)c1ccsn1)c1nncc2scnc12 | 0.000 |
| CSc1c(C)c[nH]c1CC(=O)c1ccc(OCc2nnns2)cn1 | 1.481 |